## Conformers of CO/N=C/C=C\C#N (computed, isolated molecules, atoms numbered as in the SMILES, hydrogens last, ±0.4 kJ/mol)

conformer  shape                                energy above the lowest (kJ/mol)
1          C1-O2-N3-C4 -180°; N3-C4-C5-C6 180°  0.00
2          C1-O2-N3-C4 179°; N3-C4-C5-C6 11°    18.41